Isomers, computed (isolated molecules, 298.15 K):

C14H9N7O (±0.04 eV)

isomer: ΔH relative to the lowest isomer listed (eV)
- C#Cc1cnc(Nc2cccnn2)cc1/N=C/c1ncon1: 2.638
- N#Cc1cnnc2ccc(NC(=O)Nc3ccnnc3)cc12: 0.000

C9H6ClN (±0.02 eV)

- N#Cc1ccc(/C=C/Cl)cc1: 0.974
- N#C/C=C/c1ccc(Cl)cc1: 0.919
- Clc1cccc2cnccc12: 0.155
- Clc1cccc2ncccc12: 0.099
- Clc1ccc2cccnc2c1: 0.098
- Clc1ccc2ccccc2n1: 0.000

C5H8O3 (±0.008 eV)

- C=CO[C@@H](O)/C=C/O: 0.123
- C=CO[C@@H](O)/C=C\O: 0.000